Computed isomers of C8H15ClF2N4O3S (gas phase, 298.15 K, ±1.2 kJ/mol)

isomer: ΔH relative to the lowest isomer listed (kJ/mol)
CCO[C@@]1(S)CN[C@](Cl)(C(F)F)[C@@](NN)([N+](=O)[O-])C1: 17
CCO[C@@]1(S)CN[C@](Cl)(C(F)F)[C@](NN)([N+](=O)[O-])C1: 11
CCO[C@@]1(S)CN[C@@](Cl)(C(F)F)[C@@](NN)([N+](=O)[O-])C1: 8
CCO[C@@]1(S)CN[C@@](Cl)(C(F)F)[C@](NN)([N+](=O)[O-])C1: 0